# Bond dissociation enthalpies, computed (gas phase, 298.15 K, from a machine-learned potential, ±1.9 kJ/mol)

## NS(=O)(=O)c1ncsn1

bond  radicals formed             bond dissociation enthalpy (kJ/mol)
C-S   N[S](=O)=O + [c]1ncsn1      333
N-S   [NH2] + O=[S](=O)c1ncsn1    335
N-H   [NH]S(=O)(=O)c1ncsn1 + [H]  454
C-H   NS(=O)(=O)c1n[c]sn1 + [H]   475

## NS(=O)(=O)c1nnon1

bond  radicals formed             bond dissociation enthalpy (kJ/mol)
N-S   [NH2] + O=[S](=O)c1nnon1    343
C-S   N[S](=O)=O + [c]1nnon1      353
N-H   [NH]S(=O)(=O)c1nnon1 + [H]  461

## Nc1[nH]ccc1S

bond  radicals formed        bond dissociation enthalpy (kJ/mol)
S-H   Nc1[nH]ccc1[S] + [H]   297
N-H   NC1=C(S)C=C[N]1 + [H]  330
N-H   [NH]c1[nH]ccc1S + [H]  330
C-S   Nc1[c]cc[nH]1 + [SH]   403
C-N   [NH2] + Sc1[c][nH]cc1  468
C-H   Nc1[nH][c]cc1S + [H]   499
C-H   Nc1[nH]c[c]c1S + [H]   502

## Nc1[nH]ncc1Cl

bond  radicals formed         bond dissociation enthalpy (kJ/mol)
N-H   [NH]c1[nH]ncc1Cl + [H]  350
N-H   NC1=C(Cl)C=N[N]1 + [H]  379
C-Cl  Nc1[c]cn[nH]1 + [Cl]    429
C-N   [NH2] + Clc1[c][nH]nc1  467
C-H   Nc1[nH]n[c]c1Cl + [H]   493

## Nc1c(S)c[nH]c1O

bond  radicals formed           bond dissociation enthalpy (kJ/mol)
O-H   Nc1c(S)c[nH]c1[O] + [H]   252
N-H   NC1=C(O)[N]C=C1S + [H]    308
S-H   Nc1c([S])c[nH]c1O + [H]   309
N-H   [NH]c1c(S)c[nH]c1O + [H]  337
C-S   Nc1[c]c[nH]c1O + [SH]     399
C-N   [NH2] + Oc1[c]c(S)c[nH]1  462
C-O   Nc1[c][nH]cc1S + [OH]     463
C-H   Nc1c(S)[c][nH]c1O + [H]   484

## Nc1c[nH]nc1F

bond  radicals formed        bond dissociation enthalpy (kJ/mol)
N-H   [NH]c1c[nH]nc1F + [H]  364
N-H   NC1=C[N]N=C1F + [H]    381
C-N   [NH2] + Fc1[c]c[nH]n1  450
C-H   Nc1[c][nH]nc1F + [H]   502
C-F   Nc1[c]n[nH]c1 + [F]    542

## Nc1c[nH]nn1

bond  radicals formed       bond dissociation enthalpy (kJ/mol)
N-H   [NH]c1c[nH]nn1 + [H]  376
N-H   NC1=C[N]N=N1 + [H]    380
C-N   [NH2] + [c]1c[nH]nn1  461
C-H   Nc1[c][nH]nn1 + [H]   509

## Nc1cc(O)ncn1

bond  radicals formed        bond dissociation enthalpy (kJ/mol)
N-H   [NH]c1cc(O)ncn1 + [H]  422
O-H   Nc1cc([O])ncn1 + [H]   432
C-N   [NH2] + Oc1c[c]ncn1    454
C-H   Nc1cc(O)n[c]n1 + [H]   454
C-H   Nc1[c]c(O)ncn1 + [H]   485
C-O   Nc1c[c]ncn1 + [OH]     488